# Conformers, calculated (gas phase, atoms numbered as in the SMILES, hydrogens last, from a machine-learned potential, ±0.1 kcal/mol)

## O=N[C@@H](CO)CCF

conformer: shape | ΔE (kcal/mol)
1: O1-N2-C3-C4 141°; N2-C3-C4-O5 64°; C3-C4-O5-H12 -62°; N2-C3-C6-C7 76°; C3-C6-C7-F8 63° | 0.00
2: O1-N2-C3-C4 89°; N2-C3-C4-O5 175°; C3-C4-O5-H12 -82°; N2-C3-C6-C7 -67°; C3-C6-C7-F8 -75° | 0.10
3: O1-N2-C3-C4 -1°; N2-C3-C4-O5 -67°; C3-C4-O5-H12 74°; N2-C3-C6-C7 154°; C3-C6-C7-F8 66°; hydrogen bond O5-H···O1 2.26 Å | 0.38
4: O1-N2-C3-C4 111°; N2-C3-C4-O5 -70°; C3-C4-O5-H12 71°; N2-C3-C6-C7 70°; C3-C6-C7-F8 63° | 0.51
5: O1-N2-C3-C4 8°; N2-C3-C4-O5 -72°; C3-C4-O5-H12 73°; N2-C3-C6-C7 -81°; C3-C6-C7-F8 56°; hydrogen bond O5-H···O1 2.26 Å | 0.90

16
O=N[C@@H](CO)CCF conformer 1, 0.00 kcal/mol
O -0.120 -1.384 2.050
N -0.367 -1.381 0.867
C 0.448 -0.420 0.080
C 0.778 -1.110 -1.235
O -0.373 -1.371 -2.011
C -0.407 0.830 -0.123
C -0.501 1.684 1.116
F 0.764 2.155 1.451
H 1.353 -0.182 0.641
H 1.412 -0.455 -1.830
H 1.336 -2.029 -1.037
H -0.929 -1.973 -1.509
H -1.409 0.541 -0.441
H 0.028 1.416 -0.933
H -1.137 2.550 0.943
H -0.877 1.127 1.973

16
O=N[C@@H](CO)CCF conformer 2, 0.10 kcal/mol
O 2.220 1.338 -1.452
N 1.278 1.306 -0.695
C 0.480 0.057 -0.810
C 1.123 -0.941 0.161
O 0.386 -2.138 0.242
C -0.973 0.394 -0.503
C -1.252 0.799 0.925
F -1.220 -0.328 1.758
H 0.583 -0.322 -1.827
H 2.112 -1.192 -0.219
H 1.244 -0.479 1.143
H -0.338 -1.981 0.853
H -1.601 -0.460 -0.757
H -1.284 1.218 -1.149
H -2.246 1.229 1.023
H -0.511 1.500 1.306

16
O=N[C@@H](CO)CCF conformer 3, 0.38 kcal/mol
O -2.580 -0.509 -0.751
N -1.476 -0.712 -1.194
C -0.377 0.042 -0.502
C -0.866 0.950 0.607
O -1.646 2.024 0.120
C 0.621 -1.024 -0.059
C 2.040 -0.529 0.083
F 2.141 0.389 1.120
H 0.059 0.637 -1.312
H -0.007 1.385 1.109
H -1.420 0.357 1.340
H -2.500 1.664 -0.126
H 0.627 -1.822 -0.805
H 0.295 -1.469 0.884
H 2.713 -1.353 0.314
H 2.377 -0.031 -0.826

16
O=N[C@@H](CO)CCF conformer 4, 0.51 kcal/mol
O 1.615 -1.509 -1.115
N 1.425 -0.619 -0.319
C -0.000 -0.429 0.046
C -0.121 -0.878 1.499
O 0.030 -2.271 1.658
C -0.316 1.052 -0.092
C -0.325 1.523 -1.526
F -1.337 0.872 -2.221
H -0.622 -1.053 -0.596
H 0.597 -0.322 2.110
H -1.122 -0.637 1.849
H 0.949 -2.507 1.511
H -1.292 1.252 0.353
H 0.426 1.634 0.460
H -0.520 2.592 -1.586
H 0.614 1.301 -2.032

## N#Cc1cncc(NO)c1

1: C6-C7-N8-O9 160°; C7-N8-O9-H14 124° | 0.00
2: C6-C7-N8-O9 -26°; C7-N8-O9-H14 124° | 0.57

15
N#Cc1cncc(NO)c1 conformer 1, 0.00 kcal/mol
N -3.698 1.371 0.385
C -2.584 1.156 0.153
C -1.206 0.892 -0.139
C -0.462 1.815 -0.870
N 0.825 1.623 -1.162
C 1.397 0.503 -0.736
C 0.728 -0.484 -0.004
N 1.418 -1.666 0.319
O 0.813 -2.339 1.411
C -0.606 -0.285 0.308
H -0.917 2.730 -1.222
H 2.443 0.371 -0.989
H 2.367 -1.463 0.606
H 0.638 -3.214 1.056
H -1.156 -1.010 0.885

15
N#Cc1cncc(NO)c1 conformer 2, 0.57 kcal/mol
N -0.860 1.005 -3.917
C -0.481 0.840 -2.835
C -0.014 0.638 -1.496
C 1.142 1.282 -1.050
N 1.618 1.120 0.180
C 0.959 0.312 1.014
C -0.206 -0.369 0.658
N -0.936 -1.147 1.575
O -0.111 -1.629 2.624
C -0.702 -0.204 -0.629
H 1.690 1.939 -1.711
H 1.373 0.189 2.003
H -1.321 -1.967 1.125
H -0.549 -1.301 3.413
H -1.602 -0.709 -0.954